# Calculated enthalpies of isomers of C13H19N5O4S (gas phase, 298.15 K, ±1.4 kJ/mol)

| isomer | ΔH relative to the lowest isomer listed (kJ/mol) |
| --- | --- |
| COC(=O)[C@H]1CCSCN[C@H]([C@@H](O)c2cc(/C=N/O)nnn2)C1 | 0 |
| COC(=O)[C@H]1CCSCN[C@H]([C@H](O)c2cc(/C=N\O)nnn2)C1 | 4 |
| COC(=O)[C@H]1CCSCN[C@H]([C@H](O)c2cc(/C=N/O)nnn2)C1 | 5 |
| COC(=O)[C@H]1CCSCN[C@H]([C@@H](O)c2cc(/C=N\O)nnn2)C1 | 6 |